Bonds broken and formed (computed, gas phase, 298.15 K, bond dissociation enthalpies in kJ/mol, ±2 kJ/mol)

CCCOP(C)(=O)OC + [H][H] → COP(C)(=O)O + CCC: ΔH -79.4 kJ/mol
  broken: O-C in CCCOP(C)(=O)OC 386.8, H-H in [H][H] 435.4
  formed: O-H in COP(C)(=O)O 477.5, C-H in CCC 424.1